Vibrations of C[Si](C)(C)[C@@H]1CC[C@@H]1C(=O)c1ccccc1, C14H20OSi, calculated (gas phase, harmonic)

Vibrational wavenumbers, cm⁻¹: 29, 41, 50, 92, 111, 139, 149, 154, 158, 172, 191, 199, 212, 216, 224, 283, 300, 332, 366, 410, 428, 482, 566, 616, 625, 660, 680, 681, 698, 700, 703, 720, 761, 767, 770, 817, 856, 864, 865, 868, 879, 914, 948, 951, 979, 999, 1011, 1016, 1018, 1020, 1048, 1061, 1101, 1108, 1171, 1174, 1198, 1213, 1233, 1252, 1262, 1274, 1287, 1290, 1295, 1298, 1331, 1349, 1396, 1456, 1459, 1463, 1469, 1472, 1478, 1483, 1497, 1512, 1528, 1629, 1648, 1729, 3025, 3025, 3025, 3028, 3052, 3058, 3082, 3101, 3103, 3104, 3108, 3109, 3116, 3120, 3144, 3182, 3190, 3198, 3206, 3211
Zero-point energy: 8.247 eV
Entropy at 298.15 K (vibrations below 60 cm^-1 counted as 60): 558.4 J/(mol K)
Rotational constants (GHz): 0.795, 0.323, 0.295